# Bond dissociation enthalpy by substituent, computed (gas phase, 298.15 K, machine-learned potential, ±2 kJ/mol)

substituent: molecule, product, bond dissociation enthalpy (kJ/mol)
- H: COCOCc1ccccc1, [CH2]OC + [O]Cc1ccccc1, 372
- allyl: C=CCCOCOCc1ccccc1, [CH2]OCCC=C + [O]Cc1ccccc1, 373
- acetyl: CC(=O)COCOCc1ccccc1, [CH2]OCC(C)=O + [O]Cc1ccccc1, 373
- dimethylamino: CN(C)COCOCc1ccccc1, [CH2]OCN(C)C + [O]Cc1ccccc1, 374
- cyclobutyl: c1ccc(COCOCC2CCC2)cc1, [O]Cc1ccccc1 + [CH2]OCC1CCC1, 374
- 4-aminophenyl: Nc1ccc(COCOCc2ccccc2)cc1, [CH2]OCc1ccc(N)cc1 + [O]Cc1ccccc1, 375
- formyl: O=CCOCOCc1ccccc1, [CH2]OCC=O + [O]Cc1ccccc1, 376
- 4-pyridyl: c1ccc(COCOCc2ccncc2)cc1, [O]Cc1ccccc1 + [CH2]OCc1ccncc1, 378

- 4-fluorophenyl: N#CCCC(N)c1ccc(F)cc1, [CH2]CC#N + N[CH]c1ccc(F)cc1, 311
- cyano: N#CCCC(N)C#N, [CH2]CC#N + N#C[CH]N, 315
- carbamoyl: N#CCCC(N)C(N)=O, [CH2]CC#N + N[CH]C(N)=O, 315
- H: N#CCCCN, [CH2]CC#N + [CH2]N, 354
- methyl: CC(N)CCC#N, C[CH]N + [CH2]CC#N, 355
- hydroxy: N#CCCC(N)O, [CH2]CC#N + N[CH]O, 372